Calculated geometry and vibrations (isolated molecules, Å, at the energy minimum)

C[C@@]1(/C(C=O)=N/c2nccnn2)NCS[C@]2(O)C[C@@H](B(O)O)C[C@@H]21, C13H18BN5O4S:

42
C[C@@]1(/C(C=O)=N/c2nccnn2)NCS[C@]2(O)C[C@@H](B(O)O)C[C@@H]21 C13H18BN5O4S
C 1.7273 -0.7899 2.2045
N -0.4749 -2.3990 -2.9395
B 1.9520 -2.3298 2.4400
O 2.9867 -3.0266 1.8753
H -2.2100 2.5661 -0.6871
C 0.1299 1.0209 2.4160
H 1.2825 -3.9669 3.2207
O 0.4457 1.0995 -3.4548
H -2.0259 2.4178 1.0723
N -0.9134 -0.6712 -1.4485
C -0.3843 1.4174 -2.6375
C -1.1482 -1.2703 -2.6882
H 3.5712 -2.4780 1.3532
C -0.6337 0.5682 -1.4041
H -0.8486 1.9176 3.8179
C 0.6158 3.2368 0.8513
H -0.9785 2.3357 -2.7324
C -0.1658 0.3492 1.0664
H 1.7803 -0.0230 0.1504
H 1.3099 4.0347 0.5985
C 0.7897 -0.1055 3.2049
C -1.9586 1.8880 0.1278
S 1.3602 2.3640 2.2690
H -2.6825 1.0755 0.1493
C -1.7203 -2.3868 -4.9505
H 1.3016 2.0064 -0.5799
H -0.0057 -0.7816 3.5226
C -0.7639 -2.9487 -4.1047
N 0.4061 2.3939 -0.3004
O -1.0731 1.4900 2.9866
C -0.5532 1.3014 -0.0825
H 0.7699 -1.4425 0.3013
H 2.6896 -0.2732 2.2214
H -0.2383 -3.8561 -4.3721
H 1.3040 0.2571 4.0966
N -2.3731 -1.2812 -4.6184
H -0.3263 3.6824 1.1578
H -1.9768 -2.8263 -5.9026
C 1.0705 -0.5284 0.8084
N -2.0796 -0.7022 -3.4594
H -1.0229 -0.3029 1.2537
O 1.0646 -3.0323 3.1964

Frequencies (harmonic, cm-1): 5, 19, 32, 44, 50, 69, 88, 99, 113, 131, 139, 179, 192, 216, 232, 249, 263, 266, 283, 303, 308, 328, 345, 357, 381, 388, 425, 443, 465, 486, 518, 521, 547, 562, 567, 590, 608, 622, 628, 638, 676, 694, 700, 737, 776, 810, 818, 835, 861, 867, 894, 931, 937, 959, 962, 976, 992, 1002, 1008, 1016, 1030, 1036, 1051, 1066, 1078, 1087, 1108, 1112, 1122, 1135, 1152, 1178, 1182, 1186, 1236, 1250, 1262, 1292, 1297, 1311, 1317, 1323, 1332, 1338, 1359, 1375, 1390, 1404, 1413, 1416, 1425, 1449, 1478, 1493, 1495, 1505, 1515, 1518, 1575, 1588, 1718, 1751, 3006, 3036, 3045, 3048, 3052, 3053, 3086, 3100, 3111, 3131, 3144, 3165, 3182, 3214, 3488, 3810, 3849, 3894
Zero-point energy: 860.8 kJ/mol
Entropy at 298.15 K (vibrations below 60 cm^-1 counted as 60): 659.0 J/(mol K)
Rotational constants (GHz): 0.320, 0.157, 0.121

C[C@@]1(/C(C=O)=N\c2nccnn2)NCS[C@@]2(O)C[C@H](B(O)O)C[C@@H]12, C13H18BN5O4S:

42
C[C@@]1(/C(C=O)=N\c2nccnn2)NCS[C@@]2(O)C[C@H](B(O)O)C[C@@H]12 C13H18BN5O4S
C -2.8945 1.2854 0.2655
N 3.9837 -2.2316 -2.1371
H 0.7085 -2.8419 2.6709
H -3.0804 1.3230 -0.8086
C -2.1625 -0.0480 0.5893
H -0.3233 0.2794 1.6717
N 3.0568 -2.4671 -1.2196
H -1.8105 2.4862 1.7099
C 3.1347 -1.7856 -0.0714
H 0.4603 -2.0292 -1.8143
C -1.8604 2.3464 0.6279
C 5.0281 -0.7453 -0.6120
H -0.9034 -0.8826 -1.9141
H 5.8459 -0.0818 -0.3615
C 1.1204 0.8898 -1.8402
H -5.0848 1.8081 2.7815
S -0.3794 1.9519 -1.6022
N 2.1646 -2.0962 0.8827
H -2.0429 3.3174 0.1647
C 0.1133 -2.3694 1.8745
H -0.9830 -2.2644 -0.8201
H 1.8211 0.6821 0.0250
C -0.6452 0.2629 0.6254
C -0.3194 -1.5184 -1.2503
H 0.9223 0.2664 -2.7083
C 4.9441 -1.3554 -1.8614
H 1.9650 1.5372 -2.0580
H -2.4164 -0.8113 -0.1388
N 1.4500 0.0809 -0.7031
C 0.9614 -1.6815 0.8375
O -5.3957 0.9783 0.3896
H -2.4627 -0.4376 1.5598
O 0.5873 2.3124 0.8688
H -6.1960 1.0003 0.9156
H 0.6794 3.2145 0.5478
B -4.2589 1.3775 1.0354
N 4.1205 -0.9713 0.3209
C -0.5283 1.7412 0.1984
C 0.3378 -0.6906 -0.1418
H 5.6676 -1.1767 -2.6424
O -1.0866 -2.4682 1.8093
O -4.2386 1.8129 2.3331

Frequencies (harmonic, cm-1): 16, 21, 40, 51, 55, 74, 85, 98, 125, 149, 159, 174, 188, 194, 220, 264, 277, 285, 308, 317, 331, 340, 353, 366, 385, 401, 438, 447, 449, 475, 498, 518, 533, 556, 560, 591, 601, 614, 639, 661, 677, 684, 697, 718, 747, 806, 824, 837, 867, 876, 883, 908, 936, 944, 956, 971, 994, 995, 1003, 1012, 1029, 1040, 1044, 1061, 1088, 1103, 1105, 1107, 1136, 1158, 1167, 1172, 1192, 1193, 1211, 1269, 1282, 1290, 1293, 1306, 1314, 1324, 1340, 1347, 1367, 1369, 1380, 1392, 1393, 1406, 1431, 1442, 1488, 1494, 1503, 1512, 1521, 1546, 1568, 1590, 1714, 1769, 2987, 3017, 3042, 3045, 3065, 3082, 3086, 3096, 3130, 3138, 3141, 3149, 3177, 3213, 3498, 3804, 3868, 3874
Zero-point energy: 861.7 kJ/mol
Entropy at 298.15 K (vibrations below 60 cm^-1 counted as 60): 653.5 J/(mol K)
Rotational constants (GHz): 0.472, 0.140, 0.125

COc1ccc2cc(CO)c(F)c(C)c2c1, C13H13FO2:

29
COc1ccc2cc(CO)c(F)c(C)c2c1 C13H13FO2
H -1.5822 2.8116 1.0222
C -0.3953 1.7281 -1.9642
C 0.0903 0.4947 -1.5998
H -0.2945 0.4841 -4.3211
C 0.4773 -1.2205 0.1456
H 0.5567 -0.1512 -2.3256
H 1.3432 -2.1228 4.0242
H -0.9185 -0.5209 4.4574
H -0.9370 -2.1892 3.8823
O -0.3433 2.2398 -3.2194
C -1.1176 2.1663 0.2885
C 0.2458 1.4264 -4.2150
H 1.4655 -3.0569 -0.3450
C -0.0202 0.0557 -0.2542
H 2.0015 -1.6695 -1.2924
C -1.0062 2.5747 -1.0091
C 1.1348 -2.1459 -0.8332
H -1.2068 1.1333 2.7710
H 0.1799 1.9891 -5.1398
H 0.4451 -2.4173 -1.6333
C 0.3241 -1.5604 1.4608
C -0.2768 -0.7513 2.4453
C -0.6314 0.9005 0.7042
H 1.2927 1.2209 -3.9857
C -0.7433 0.4739 2.0477
C -0.3780 -1.2501 3.8586
O 0.8875 -1.4127 4.4808
F 0.7811 -2.7662 1.8863
H -1.3744 3.5357 -1.3371

Frequencies (harmonic, cm-1): 51, 79, 106, 115, 146, 163, 172, 190, 239, 262, 281, 305, 327, 346, 366, 390, 418, 446, 477, 496, 535, 562, 575, 624, 657, 698, 737, 774, 797, 826, 853, 856, 901, 956, 978, 988, 1020, 1059, 1067, 1081, 1086, 1131, 1175, 1183, 1204, 1216, 1233, 1256, 1278, 1312, 1350, 1379, 1413, 1418, 1426, 1449, 1468, 1473, 1500, 1502, 1506, 1507, 1514, 1518, 1550, 1639, 1664, 1685, 3022, 3028, 3039, 3090, 3097, 3116, 3156, 3161, 3173, 3181, 3211, 3231, 3842
Zero-point energy: 611.9 kJ/mol
Entropy at 298.15 K (vibrations below 60 cm^-1 counted as 60): 497.0 J/(mol K)
Rotational constants (GHz): 1.175, 0.304, 0.246

COCSSCO, C3H8O2S2:

15
COCSSCO C3H8O2S2
H -0.1620 -1.7929 1.4650
C 0.4988 -0.2536 -1.8950
H 1.5052 -0.6473 -1.9912
S -1.1858 0.2353 2.1574
C -0.7176 1.3004 -0.6067
H 0.3537 -1.2795 3.0929
H 0.1952 0.2124 -2.8345
O 0.5349 0.7148 -0.8561
O 1.3912 -0.4185 1.6022
H -1.2053 1.5875 -1.5432
C 0.1941 -0.9539 2.0664
H 1.2288 -0.0300 0.7291
H -0.5434 2.1724 0.0165
S -1.8969 0.2157 0.2481
H -0.1910 -1.0627 -1.6508

Frequencies (harmonic, cm-1): 69, 81, 133, 163, 196, 219, 261, 389, 408, 472, 524, 673, 683, 700, 913, 930, 967, 1097, 1121, 1185, 1214, 1229, 1310, 1320, 1330, 1457, 1458, 1477, 1481, 1500, 1519, 3022, 3025, 3034, 3094, 3116, 3144, 3158, 3648
Zero-point energy: 309.4 kJ/mol
Entropy at 298.15 K (vibrations below 60 cm^-1 counted as 60): 392.8 J/(mol K)
Rotational constants (GHz): 2.277, 1.505, 1.041

COc1ccc([C@@H]2CC[C@@H]([N+](=O)[O-])C2=O)cc1, C12H13NO4:

30
COc1ccc([C@@H]2CC[C@@H]([N+](=O)[O-])C2=O)cc1 C12H13NO4
C 2.3026 -4.6576 1.1871
H -2.5518 2.7585 0.3399
O -2.4592 3.2970 -2.7795
O -4.0678 3.4475 -1.3281
H 1.9112 -5.0091 0.2311
C -0.1415 1.0503 -0.7013
C 1.0703 -2.6421 1.1462
H 1.3265 2.5703 -0.1271
H -0.6874 4.3157 0.0555
C 0.1372 -1.8116 1.7733
C 0.2766 2.3341 0.0259
C -0.6569 3.4092 -0.5429
N -2.9196 3.1963 -1.6516
O 1.3918 -3.7776 1.8174
H 1.6041 -0.8076 -1.6417
C -0.2543 -0.6322 1.1704
H 0.2529 1.0926 -1.7234
C 1.1903 -1.0820 -0.6798
H -0.3593 3.6662 -1.5589
O -2.4497 0.3803 -1.1749
H 2.3156 -2.9026 -0.5953
H 2.4208 -5.4984 1.8618
H 3.2704 -4.1788 1.0296
C 0.2701 -0.2445 -0.0679
C -1.6485 1.2193 -0.8759
H 0.1152 2.2150 1.0992
C 1.5981 -2.2779 -0.0870
H -0.2698 -2.1174 2.7262
H -0.9894 -0.0102 1.6663
C -1.9985 2.6974 -0.5948

Frequencies (harmonic, cm-1): 19, 21, 47, 51, 94, 105, 150, 175, 204, 224, 265, 281, 324, 369, 394, 421, 434, 475, 512, 540, 564, 585, 643, 646, 698, 738, 766, 798, 815, 824, 842, 875, 898, 926, 946, 968, 973, 1003, 1030, 1038, 1082, 1110, 1129, 1139, 1174, 1183, 1187, 1198, 1214, 1225, 1282, 1284, 1295, 1306, 1312, 1338, 1342, 1354, 1380, 1400, 1455, 1480, 1500, 1507, 1510, 1517, 1558, 1615, 1630, 1667, 1819, 3016, 3023, 3052, 3076, 3092, 3112, 3125, 3140, 3161, 3166, 3175, 3207, 3222
Zero-point energy: 624.7 kJ/mol
Entropy at 298.15 K (vibrations below 60 cm^-1 counted as 60): 520.8 J/(mol K)
Rotational constants (GHz): 1.540, 0.191, 0.188

c1cc(OC[C@@H]2CCCNC2)ccn1, C11H16N2O:

30
c1cc(OC[C@@H]2CCCNC2)ccn1 C11H16N2O
H -4.9875 1.7912 -2.3127
C -3.9116 1.8750 -2.2308
C 0.1878 0.6076 -0.1715
H -1.5251 3.5217 -3.6675
H 2.1900 -0.9234 3.1713
C 0.3593 -1.7915 0.5549
C -1.8489 1.2467 -1.2051
H -0.1447 2.2756 -2.0665
C 0.6557 -0.3336 0.9141
H 0.4576 1.6407 0.0663
H 2.8180 -2.8413 0.8863
H 2.6882 -0.3265 0.2207
C -1.2125 2.1264 -2.0747
C -3.2354 1.1220 -1.2892
H 2.5739 -3.2875 2.5672
H 0.6475 0.3410 -1.1295
C 2.2760 -2.5751 1.7986
C 2.6474 -1.1515 2.2042
H -3.7558 0.4458 -0.6273
H 0.8366 -2.0143 -0.4062
O -1.2284 0.4940 -0.2727
N 0.8551 -2.7571 1.5259
H -0.7111 -1.9399 0.4247
H 0.3304 -2.6676 2.3873
N -3.3233 2.7286 -3.0803
C 2.1516 -0.1560 1.1610
C -2.0005 2.8320 -2.9815
H 0.1133 -0.0851 1.8328
H 2.3680 0.8686 1.4700
H 3.7282 -1.0665 2.3302

Frequencies (harmonic, cm-1): 35, 45, 69, 117, 170, 212, 239, 240, 281, 339, 397, 424, 446, 468, 492, 542, 565, 628, 671, 746, 762, 817, 827, 852, 856, 872, 885, 903, 960, 969, 982, 1001, 1006, 1014, 1054, 1074, 1077, 1110, 1128, 1141, 1150, 1181, 1194, 1237, 1244, 1262, 1268, 1311, 1314, 1322, 1343, 1350, 1364, 1384, 1384, 1392, 1407, 1429, 1450, 1482, 1490, 1492, 1500, 1505, 1516, 1537, 1620, 1643, 3000, 3005, 3005, 3020, 3023, 3025, 3052, 3066, 3077, 3092, 3106, 3171, 3177, 3213, 3226, 3514
Zero-point energy: 687.6 kJ/mol
Entropy at 298.15 K (vibrations below 60 cm^-1 counted as 60): 459.8 J/(mol K)
Rotational constants (GHz): 2.377, 0.266, 0.248